## Reaction energies (calculated, gas phase, 298.15 K, ±3 kJ/mol)

reaction,type,heat of reaction (kJ/mol)
CC(N)(CO)C1CC1 = CC(N)(C=O)C1CC1 + hydrogen ([H][H]),loss of hydrogen from the alcohol,77
CC(=O)c1ccc([Si](C)(C)CC(N)=O)cc1 + methylamine (CN) = CN=C(C)c1ccc([Si](C)(C)CC(N)=O)cc1 + water (O),imine formation with methylamine,-1